**Electron affinities of radicals, calculated (isolated molecules, 298.15 K, ±3 kJ/mol)**

radical	anion	electron affinity (kJ/mol)
C#CC[C](CCc1ccccc1)C(=O)O	C#CC[C-](CCc1ccccc1)C(=O)O	183
[C]#CCC(CCc1ccccc1)C(=O)O	[C-]#CCC(CCc1ccccc1)C(=O)O	318
C#CCC(CCc1ccccc1)C([O])=O	C#CCC(CCc1ccccc1)C(=O)[O-]	366